Effects of one substituent (calculated, isolated molecules, 298.15 K, machine-learned potential, ±2 kJ/mol)

Bond dissociation enthalpy:

substituent,molecule,product,bond dissociation enthalpy (kJ/mol)
isopropyl,CC(C)c1cncc(C(F)(F)F)c1,CC(C)c1cn[c]c(C(F)(F)F)c1 + [H],452.3
carbamoyl,NC(=O)c1cncc(C(F)(F)F)c1,NC(=O)c1cn[c]c(C(F)(F)F)c1 + [H],453.9
hydroxymethyl,OCc1cncc(C(F)(F)F)c1,OCc1cn[c]c(C(F)(F)F)c1 + [H],452.7
ethyl,CCc1cncc(C(F)(F)F)c1,CCc1cn[c]c(C(F)(F)F)c1 + [H],452.6
formyl,O=Cc1cncc(C(F)(F)F)c1,O=Cc1cn[c]c(C(F)(F)F)c1 + [H],453.5
ethynyl,C#Cc1cncc(C(F)(F)F)c1,C#Cc1cn[c]c(C(F)(F)F)c1 + [H],454.0
bromo,FC(F)(F)c1cncc(Br)c1,FC(F)(F)c1[c]ncc(Br)c1 + [H],455.5
acetyl,CC(=O)c1cncc(C(F)(F)F)c1,CC(=O)c1cn[c]c(C(F)(F)F)c1 + [H],453.2
acetoxy,CC(=O)Oc1cncc(C(F)(F)F)c1,CC(=O)Oc1cn[c]c(C(F)(F)F)c1 + [H],456.0
tert-butyl,CC(C)(C)c1cncc(C(F)(F)F)c1,CC(C)(C)c1cn[c]c(C(F)(F)F)c1 + [H],451.6
benzyl,FC(F)(F)c1cncc(Cc2ccccc2)c1,FC(F)(F)c1[c]ncc(Cc2ccccc2)c1 + [H],452.4
methyl,Cc1cncc(C(F)(F)F)c1,Cc1cn[c]c(C(F)(F)F)c1 + [H],452.3
methylsulfonyl,CS(=O)(=O)c1cncc(C(F)(F)F)c1,CS(=O)(=O)c1cn[c]c(C(F)(F)F)c1 + [H],454.2
dimethylamino,CN(C)c1cncc(C(F)(F)F)c1,CN(C)c1cn[c]c(C(F)(F)F)c1 + [H],456.4
amino,Nc1cncc(C(F)(F)F)c1,Nc1cn[c]c(C(F)(F)F)c1 + [H],456.7
mercapto,FC(F)(F)c1cncc(S)c1,FC(F)(F)c1[c]ncc(S)c1 + [H],455.6
nitro,O=[N+]([O-])c1cncc(C(F)(F)F)c1,O=[N+]([O-])c1cn[c]c(C(F)(F)F)c1 + [H],456.4
cyano,N#Cc1cncc(C(F)(F)F)c1,N#Cc1cn[c]c(C(F)(F)F)c1 + [H],455.4
phenyl,FC(F)(F)c1cncc(-c2ccccc2)c1,FC(F)(F)c1[c]ncc(-c2ccccc2)c1 + [H],453.9
methylthio,CSc1cncc(C(F)(F)F)c1,CSc1cn[c]c(C(F)(F)F)c1 + [H],455.5

Deprotonation enthalpy:

substituent,molecule,product,deprotonation enthalpy (kJ/mol)
ethynyl,C#CCC(N)CC(=O)OC,C#CCC([NH-])CC(=O)OC,1610.2
cyclopropyl,COC(=O)CC(N)CC1CC1,COC(=O)CC([NH-])CC1CC1,1627.2
hydroxy,COC(=O)CC(N)CO,COC(=O)CC([NH-])CO,1584.0
methylthio,COC(=O)CC(N)CSC,COC(=O)CC([NH-])CSC,1613.8
aminomethyl,COC(=O)CC(N)CCN,COC(=O)CC([NH-])CCN,1600.6
nitro,COC(=O)CC(N)C[N+](=O)[O-],COC(=O)CC([NH-])C[N+](=O)[O-],1562.7
cyano,COC(=O)CC(N)CC#N,COC(=O)CC([NH-])CC#N,1577.1
methyl,CCC(N)CC(=O)OC,CCC([NH-])CC(=O)OC,1631.7
vinyl,C=CCC(N)CC(=O)OC,C=CCC([NH-])CC(=O)OC,1620.5
amino,COC(=O)CC(N)CN,COC(=O)CC([NH-])CN,1609.3
isopropyl,COC(=O)CC(N)CC(C)C,COC(=O)CC([NH-])CC(C)C,1619.3
acetyl,COC(=O)CC(N)CC(C)=O,COC(=O)CC([NH-])CC(C)=O,1590.1
benzyl,COC(=O)CC(N)CCc1ccccc1,COC(=O)CC([NH-])CCc1ccccc1,1603.0
tert-butyl,COC(=O)CC(N)CC(C)(C)C,COC(=O)CC([NH-])CC(C)(C)C,1608.5
methoxy,COCC(N)CC(=O)OC,COCC([NH-])CC(=O)OC,1622.1
ethyl,CCCC(N)CC(=O)OC,CCCC([NH-])CC(=O)OC,1624.4
H,COC(=O)CC(C)N,COC(=O)CC(C)[NH-],1633.8
methoxycarbonyl,COC(=O)CC(N)CC(=O)OC,COC(=O)CC([NH-])CC(=O)OC,1607.6
acetoxy,COC(=O)CC(N)COC(C)=O,COC(=O)CC([NH-])COC(C)=O,1600.7
acetamido,COC(=O)CC(N)CNC(C)=O,COC(=O)CC([NH-])CNC(C)=O,1568.8

Proton affinity:

substituent,molecule,product,proton affinity (kJ/mol)
H,COCCC(=S)OC,COCCC(=[SH+])OC,885.0
chloromethyl,COCCC(=S)OCCCl,COCCC(=[SH+])OCCCl,873.5
carboxy,COCCC(=S)OCC(=O)O,COCCC(=[SH+])OCC(=O)O,859.0
hydroxy,COCCC(=S)OCO,COCCC(=[SH+])OCO,865.7
cyclopropyl,COCCC(=S)OCC1CC1,COCCC(=[SH+])OCC1CC1,902.8
acetyl,COCCC(=S)OCC(C)=O,COCCC(=[SH+])OCC(C)=O,888.4